Effects of one substituent (calculated, gas phase):

Length of the C-C bond

substituent	molecule	length of the C-C bond (Å)
hydroxymethyl	CC#CCC(=O)N(C)CCO	1.524
formyl	CC#CCC(=O)N(C)CC=O	1.524
2-hydroxyethyl	CC#CCC(=O)N(C)CCCO	1.525
chloromethyl	CC#CCC(=O)N(C)CCCl	1.526
cyclobutyl	CC#CCC(=O)N(C)CC1CCC1	1.529

Length of the C=S bond

substituent	molecule	length of the C=S bond (Å)
fluoro	C=C(C)CC(F)=S	1.603
H	C=C(C)CC=S	1.614
methoxy	C=C(C)CC(=S)OC	1.631
methylthio	C=C(C)CC(=S)SC	1.631
amino	C=C(C)CC(N)=S	1.643

Length of the N-S bond

substituent	molecule	length of the N-S bond (Å)
ethynyl	C#CCNS(C)(=O)=O	1.634
chloro	CS(=O)(=O)NCCl	1.643
bromo	CS(=O)(=O)NCBr	1.645
mercapto	CS(=O)(=O)NCS	1.645
acetoxy	CC(=O)OCNS(C)(=O)=O	1.650